Bond lengths and angles, computed (isolated molecules, atoms numbered as in the SMILES, hydrogens last)

CC(=O)N[C@H]1CCC[C@@H](CN)O1:

bond: length (Å)
- C1-C2: 1.508
- C2=O3: 1.214
- C2-N4: 1.371
- N4-C5: 1.427
- C5-C6: 1.517
- C6-C7: 1.525
- C7-C8: 1.525
- C8-C9: 1.519
- C9-C10: 1.517
- C10-N11: 1.455
- C9-O12: 1.425
- O12-C5: 1.421

angle: value (degrees)
- C1-C2-O3: 122.3
- C1-C2-N4: 115.1
- O3-C2-N4: 122.6
- C2-N4-C5: 121.2
- N4-C5-C6: 111.8
- N4-C5-O12: 107.8
- C6-C5-O12: 110.2
- C5-C6-C7: 109.9
- C6-C7-C8: 110.5
- C7-C8-C9: 110.3
- C8-C9-C10: 113.3
- C8-C9-O12: 110.1
- C10-C9-O12: 106.3
- C9-C10-N11: 115.2

CC(=O)N[C@H]1CCC[C@H](N(C)C)O1:

bond: length (Å)
- C1-C2: 1.507
- C2=O3: 1.217
- C2-N4: 1.371
- N4-C5: 1.441
- C5-C6: 1.523
- C6-C7: 1.526
- C7-C8: 1.526
- C8-C9: 1.517
- C9-N10: 1.428
- N10-C11: 1.456
- N10-C12: 1.455
- C9-O13: 1.443
- O13-C5: 1.419

angle: value (degrees)
- C1-C2-O3: 122.8
- C1-C2-N4: 116.4
- O3-C2-N4: 120.8
- C2-N4-C5: 125.5
- N4-C5-C6: 110.1
- N4-C5-O13: 112.9
- C6-C5-O13: 110.7
- C5-C6-C7: 111.3
- C6-C7-C8: 109.9
- C7-C8-C9: 109.3
- C8-C9-N10: 114.3
- C8-C9-O13: 109.4
- N10-C9-O13: 109.7
- C9-N10-C11: 114.8

CC(=O)N[C@H]1CCC[C@@H](N(C)C)O1:

bond: length (Å)
- C1-C2: 1.508
- C2=O3: 1.214
- C2-N4: 1.373
- N4-C5: 1.428
- C5-C6: 1.517
- C6-C7: 1.526
- C7-C8: 1.526
- C8-C9: 1.518
- C9-N10: 1.429
- N10-C11: 1.456
- N10-C12: 1.455
- C9-O13: 1.439
- O13-C5: 1.420

angle: value (degrees)
- C1-C2-O3: 122.7
- C1-C2-N4: 114.7
- O3-C2-N4: 122.6
- C2-N4-C5: 121.0
- N4-C5-C6: 111.9
- N4-C5-O13: 108.0
- C6-C5-O13: 110.1
- C5-C6-C7: 109.8
- C6-C7-C8: 110.7
- C7-C8-C9: 109.5
- C8-C9-N10: 114.4
- C8-C9-O13: 109.2
- N10-C9-O13: 110.1
- C9-N10-C11: 111.6

CC(=O)N[C@H]1CCC[C@@H](O)O1:

bond: length (Å)
- C1-C2: 1.508
- C2=O3: 1.214
- C2-N4: 1.372
- N4-C5: 1.426
- C5-C6: 1.517
- C6-C7: 1.526
- C7-C8: 1.525
- C8-C9: 1.510
- C9-O10: 1.388
- C9-O11: 1.419
- O11-C5: 1.425

angle: value (degrees)
- C1-C2-O3: 122.3
- C1-C2-N4: 115.1
- O3-C2-N4: 122.6
- C2-N4-C5: 121.1
- N4-C5-C6: 112.2
- N4-C5-O11: 107.8
- C6-C5-O11: 109.8
- C5-C6-C7: 109.7
- C6-C7-C8: 110.6
- C7-C8-C9: 109.5
- C8-C9-O10: 109.1
- C8-C9-O11: 110.7
- O10-C9-O11: 107.8
- C9-O11-C5: 111.7

CC(=O)N[C@H]1CCC[C@H](S)O1:

bond: length (Å)
- C1-C2: 1.507
- C2=O3: 1.214
- C2-N4: 1.376
- N4-C5: 1.421
- C5-C6: 1.516
- C6-C7: 1.524
- C7-C8: 1.523
- C8-C9: 1.523
- C9-S10: 1.838
- C9-O11: 1.409
- O11-C5: 1.436

angle: value (degrees)
- C1-C2-O3: 122.7
- C1-C2-N4: 116.7
- O3-C2-N4: 120.6
- C2-N4-C5: 124.7
- N4-C5-C6: 111.3
- N4-C5-O11: 108.0
- C6-C5-O11: 110.6
- C5-C6-C7: 110.1
- C6-C7-C8: 109.7
- C7-C8-C9: 111.1
- C8-C9-S10: 109.2
- C8-C9-O11: 111.7
- S10-C9-O11: 113.1
- C9-O11-C5: 114.6

CC(=O)O[C@H]1CCC[C@@H](Br)O1:

bond: length (Å)
- C1-C2: 1.497
- C2=O3: 1.204
- C2-O4: 1.350
- O4-C5: 1.415
- C5-C6: 1.511
- C6-C7: 1.526
- C7-C8: 1.528
- C8-C9: 1.512
- C9-Br10: 1.934
- C9-O11: 1.404
- O11-C5: 1.410

angle: value (degrees)
- C1-C2-O3: 125.9
- C1-C2-O4: 110.6
- O3-C2-O4: 123.5
- C2-O4-C5: 115.8
- O4-C5-C6: 111.8
- O4-C5-O11: 103.1
- C6-C5-O11: 111.2
- C5-C6-C7: 109.0
- C6-C7-C8: 110.1
- C7-C8-C9: 108.6
- C8-C9-Br10: 111.2
- C8-C9-O11: 111.8
- Br10-C9-O11: 106.5
- C9-O11-C5: 110.6